Acidities, calculated (isolated molecules, 298.15 K, ±0.6 kcal/mol)

CNC(N)=S:

ion formed: atom, deprotonation enthalpy (kcal/mol)
C[N-]C(N)=S: N, 346.6
CNC([NH-])=S: N, 347.1

CC(=O)OCNc1cccc(N(C)C)c1:

CC(=O)OC[N-]c1cccc(N(C)C)c1: N, 358.3
[CH2-]C(=O)OCNc1cccc(N(C)C)c1: C, 365.7

C#Cc1cccc(C(=O)CC(C)(C)C)c1:

C#Cc1cccc(C(=O)[CH-]C(C)(C)C)c1: C, 354.2
[C-]#Cc1cccc(C(=O)CC(C)(C)C)c1: C, 365.8

NCc1ccc2ccc(N)cc2n1:

[NH-]c1ccc2ccc(CN)nc2c1: N, 354.6
[NH-]Cc1ccc2ccc(N)cc2n1: N, 386.2

CC(=O)NCC=C=CC(F)(F)F:

CC(=O)[N-]CC=C=CC(F)(F)F: N, 348.7
[CH2-]C(=O)NCC=C=CC(F)(F)F: C, 367.7